A distorted molecule: calculated forces (eV/Å, ±0.009) and positions (Å); atoms in the order of the SMILES, hydrogens last

CC(C)(C)CC(=O)C=[N+]=[N-]

Energy above the relaxed shape: 0.459 eV

atom Fx Fy Fz x y z
C1 -0.595 -1.240 -0.517 0.335 0.442 -1.449
C2 1.041 -1.773 -0.935 0.832 0.271 -0.023
C3 1.856 0.694 1.311 0.859 1.592 0.662
C4 -1.567 0.020 2.538 2.291 -0.299 -0.142
C5 2.218 1.371 -0.812 -0.041 -0.806 0.756
C6 -3.851 0.916 1.198 -1.431 -0.434 0.777
O7 1.111 -0.779 -0.907 -1.924 0.431 1.531
C8 -0.193 1.197 0.601 -2.342 -1.193 -0.088
N9 0.844 -0.073 0.611 -3.622 -0.852 -0.123
N10 -0.076 0.040 -0.209 -4.685 -0.505 0.012
H11 0.303 0.248 -0.086 0.976 1.089 -2.026
H12 -0.401 0.230 -0.093 -0.657 0.865 -1.455
H13 0.160 0.868 0.610 0.266 -0.540 -2.002
H14 -0.826 0.528 0.080 -0.117 1.998 0.749
H15 -0.646 -0.505 0.366 1.528 2.297 0.105
H16 -0.553 0.006 -1.206 1.293 1.517 1.712
H17 -0.028 -0.768 -0.697 2.304 -1.249 -0.614
H18 0.080 0.206 -0.596 2.652 -0.471 0.896
H19 0.732 0.749 -0.602 2.923 0.391 -0.628
H20 0.013 -0.714 -0.497 0.129 -1.765 0.324
H21 0.069 -0.051 0.949 0.365 -0.814 1.741
H22 0.307 -1.171 -1.107 -2.028 -1.920 -0.755